**Geometry, computed (isolated molecules, Å, at the energy minimum)**

CC(=O)NC/C(CC#N)=N\O, C6H9N3O2:

20
CC(=O)NC/C(CC#N)=N\O C6H9N3O2
H 1.4978 1.8099 -1.5930
H -0.8878 1.2849 2.6497
N -0.7753 -0.6378 0.5611
H -0.2345 0.0543 3.7432
O 1.1556 -0.6555 1.7219
C -0.1658 -1.1360 -0.6476
C -0.2942 2.0305 -0.5374
N 0.9990 -0.2905 -2.6346
H 1.0359 -1.5980 -3.9560
C 0.5735 -0.0908 -1.4481
O 0.6800 -1.5855 -3.0649
N -1.2516 2.6191 -0.2658
H -1.7939 -0.2037 2.9242
H 1.4907 1.1253 0.0441
C -0.7935 0.2132 2.8277
H -0.9308 -1.5850 -1.2765
C 0.9055 1.2571 -0.8674
H -1.7141 -0.2839 0.5226
C -0.0380 -0.4049 1.6814
H 0.5414 -1.9224 -0.3846

Rotational constants (GHz): 1.557, 0.816, 0.631

Cc1nncc(C(=O)Cc2nccnn2)c1/C=C\C=N\O, C13H12N6O2:

33
Cc1nncc(C(=O)Cc2nccnn2)c1/C=C\C=N\O C13H12N6O2
C 1.4890 1.9558 -0.2945
C -2.7830 -1.6928 2.0569
H -1.2439 2.0198 0.3456
C -0.6016 -1.8174 -1.5856
N 0.1592 -2.8879 -1.4288
C 1.2986 0.7947 0.3551
N 1.2700 -2.7927 -0.6907
N -2.7563 -0.8506 1.0420
C -2.0466 -1.4343 3.2146
H 1.8175 2.8234 0.2629
H 2.7073 -1.3930 1.6925
N 1.4739 3.3484 -2.1723
H 1.4331 4.2967 -3.7679
C -1.9846 0.2353 1.2256
H -3.3872 -2.5849 1.9566
C -0.3249 -0.5731 -1.0061
O -1.7763 0.7783 -2.2754
C 2.8907 -1.6347 0.6448
H 3.3453 -2.6183 0.5814
C -1.3512 0.5092 -1.1768
H -2.0451 -2.1102 4.0570
C 1.3206 2.1583 -1.7198
C 1.6133 -1.6342 -0.1358
H 1.5156 0.7560 1.4151
N -1.2742 0.5166 2.3160
N -1.3079 -0.3420 3.3376
H 3.5820 -0.8881 0.2547
H -1.4920 -1.9512 -2.1846
O 1.3020 3.3707 -3.5506
H 1.0854 1.3393 -2.3935
C -1.8919 1.1885 0.0753
C 0.8403 -0.4577 -0.2678
H -2.8771 1.5721 -0.1835

Rotational constants (GHz): 0.430, 0.252, 0.221

COC(=O)CCCC#N, C6H9NO2:

18
COC(=O)CCCC#N C6H9NO2
O 0.6415 1.0575 -0.9953
H 1.8840 -0.8969 -0.1262
H -1.1104 2.4375 -2.3267
H 0.6449 -0.3783 2.6164
H 1.3924 0.8224 1.5684
H -2.5917 1.5050 -2.6828
H -1.0926 -0.8015 0.8158
C -0.5261 0.1272 0.9021
O -1.5929 0.8692 -1.0535
C 0.9672 -2.4745 0.8827
C -1.5580 1.4481 -2.3639
C 1.6597 -1.1854 0.8993
N 0.3799 -3.4706 0.8797
C -0.3952 0.7291 -0.4727
C 0.8162 -0.1015 1.5768
H 2.6057 -1.3115 1.4235
H -0.9814 0.8203 -3.0376
H -1.1434 0.8039 1.4940

Rotational constants (GHz): 3.095, 0.857, 0.792